Computed proton affinities (isolated molecules, 298.15 K, ±2 kJ/mol)

NN1CCC(C2CC2)C1

ion formed	atom	proton affinity (kJ/mol)
N[NH+]1CCC(C2CC2)C1	N	949
[NH3+]N1CCC(C2CC2)C1	N	909

O=C(OCS)C(O)CO

ion formed	atom	proton affinity (kJ/mol)
OCC(O)C(=[OH+])OCS	O	845
O=C(OCS)C([OH2+])CO	O	819
O=C([OH+]CS)C(O)CO	O	775

C#CCC(CC=O)=NC

ion formed	atom	proton affinity (kJ/mol)
C#CCC(CC=O)=[NH+]C	N	958

C1CC2CNNC2CN1

ion formed	atom	proton affinity (kJ/mol)
C1CC2CNNC2C[NH2+]1	N	976
C1CC2CN[NH2+]C2CN1	N	974
C1CC2C[NH2+]NC2CN1	N	971

OCC1CNSC1

ion formed	atom	proton affinity (kJ/mol)
OCC1C[NH2+]SC1	N	939
OCC1CN[SH+]C1	S	864

CS(=O)C=C[N+](=O)[O-]

ion formed	atom	proton affinity (kJ/mol)
CS(=[OH+])C=C[N+](=O)[O-]	O	856

O=C(O)C[N+](=O)[O-]

ion formed	atom	proton affinity (kJ/mol)
O=[N+]([O-])CC(O)=[OH+]	O	772